## Conformers (computed, isolated molecules, atoms numbered as in the SMILES, hydrogens last, machine-learned potential, ±0.4 kJ/mol)

### C=CC(=C)[C@@H]1C[C@](Cl)(S(C)(=O)=O)CN([C@@H](N)NC(C)=O)[C@H]1N

{"conformer": "1", "shape": "C1-C2-C3-C4 38°; C2-C3-C5-C6 56°; C6-C7-S9-C10 66°; C13-N14-C15-N16 -49°; N14-C15-N16-H37 78°; C3 on C5 equatorial; Cl8 on C7 axial; S9 on C7 equatorial; C15 on N14 equatorial; N22 on C21 equatorial", "energy_above_the_lowest_kj_per_mol": 0.0}
{"conformer": "2", "shape": "C1-C2-C3-C4 -178°; C2-C3-C5-C6 -85°; C6-C7-S9-C10 180°; C13-N14-C15-N16 170°; N14-C15-N16-H37 -154°; C3 on C5 equatorial; Cl8 on C7 axial; S9 on C7 equatorial; C15 on N14 equatorial; N22 on C21 equatorial; hydrogen bond N22-H···N16 2.15 Å", "energy_above_the_lowest_kj_per_mol": 1.2}
{"conformer": "3", "shape": "C1-C2-C3-C4 -179°; C2-C3-C5-C6 64°; C6-C7-S9-C10 176°; C13-N14-C15-N16 67°; N14-C15-N16-H37 70°; C3 on C5 equatorial; Cl8 on C7 axial; S9 on C7 equatorial; C15 on N14 equatorial; N22 on C21 equatorial; hydrogen bond N17-H···N22 1.84 Å", "energy_above_the_lowest_kj_per_mol": 5.1}
{"conformer": "4", "shape": "C1-C2-C3-C4 171°; C2-C3-C5-C6 -126°; C6-C7-S9-C10 67°; C13-N14-C15-N16 163°; N14-C15-N16-H37 -40°; C3 on C5 equatorial; Cl8 on C7 axial; S9 on C7 equatorial; C15 on N14 equatorial; N22 on C21 equatorial; hydrogen bond N22-H···N16 2.10 Å", "energy_above_the_lowest_kj_per_mol": 7.0}
{"conformer": "5", "shape": "C1-C2-C3-C4 -38°; C2-C3-C5-C6 68°; C6-C7-S9-C10 -65°; C13-N14-C15-N16 141°; N14-C15-N16-H37 -173°; C3 on C5 equatorial; Cl8 on C7 axial; S9 on C7 equatorial; C15 on N14 equatorial; N22 on C21 equatorial; hydrogen bond N17-H···N22 2.26 Å", "energy_above_the_lowest_kj_per_mol": 9.2}

### C=CC(=C)[C@@H]1CCC[C@@H]1C

{"conformer": "1", "shape": "C1-C2-C3-C4 -175°; C2-C3-C5-C6 -169°", "energy_above_the_lowest_kj_per_mol": 0.0}
{"conformer": "2", "shape": "C1-C2-C3-C4 40°; C2-C3-C5-C6 179°", "energy_above_the_lowest_kj_per_mol": 6.9}
{"conformer": "3", "shape": "C1-C2-C3-C4 -40°; C2-C3-C5-C6 178°", "energy_above_the_lowest_kj_per_mol": 9.4}
{"conformer": "4", "shape": "C1-C2-C3-C4 -41°; C2-C3-C5-C6 49°", "energy_above_the_lowest_kj_per_mol": 10.4}
{"conformer": "5", "shape": "C1-C2-C3-C4 37°; C2-C3-C5-C6 51°", "energy_above_the_lowest_kj_per_mol": 11.8}

### C=CC(=C)[C@@H]1CCC[C@H]1C

{"conformer": "1", "shape": "C1-C2-C3-C4 179°; C2-C3-C5-C6 -77°", "energy_above_the_lowest_kj_per_mol": 0.0}
{"conformer": "2", "shape": "C1-C2-C3-C4 180°; C2-C3-C5-C6 57°", "energy_above_the_lowest_kj_per_mol": 2.2}
{"conformer": "3", "shape": "C1-C2-C3-C4 178°; C2-C3-C5-C6 -166°", "energy_above_the_lowest_kj_per_mol": 2.5}
{"conformer": "4", "shape": "C1-C2-C3-C4 177°; C2-C3-C5-C6 -136°", "energy_above_the_lowest_kj_per_mol": 4.9}
{"conformer": "5", "shape": "C1-C2-C3-C4 37°; C2-C3-C5-C6 53°", "energy_above_the_lowest_kj_per_mol": 6.5}

### C=CC(=C)[C@@H]1NCNc2c1nnc(NC)c2OC(F)(F)F

{"conformer": "1", "shape": "C1-C2-C3-C4 -180°; C2-C3-C5-N6 -67°; N12-C13-N14-C15 12°; C13-C16-O17-C18 96°; C16-O17-C18-F19 -59°", "energy_above_the_lowest_kj_per_mol": 0.0}
{"conformer": "2", "shape": "C1-C2-C3-C4 -176°; C2-C3-C5-N6 66°; N12-C13-N14-C15 12°; C13-C16-O17-C18 94°; C16-O17-C18-F19 -64°", "energy_above_the_lowest_kj_per_mol": 5.1}
{"conformer": "3", "shape": "C1-C2-C3-C4 -177°; C2-C3-C5-N6 66°; N12-C13-N14-C15 11°; C13-C16-O17-C18 -96°; C16-O17-C18-F19 -66°", "energy_above_the_lowest_kj_per_mol": 5.5}
{"conformer": "4", "shape": "C1-C2-C3-C4 -175°; C2-C3-C5-N6 -74°; N12-C13-N14-C15 -12°; C13-C16-O17-C18 97°; C16-O17-C18-F19 -57°", "energy_above_the_lowest_kj_per_mol": 7.7}

### C=CC(=C)c1ncc(C(=O)Nc2n[nH]nc2S(N)(=O)=O)nn1

{"conformer": "1", "shape": "C1-C2-C3-C4 -175°; C2-C3-C5-N6 31°; C7-C8-C9-O10 -4°; C8-C9-N11-C12 -180°; C9-N11-C12-N13 -134°; hydrogen bond N18-H···O10 2.10 Å", "energy_above_the_lowest_kj_per_mol": 0.0}
{"conformer": "2", "shape": "C1-C2-C3-C4 -174°; C2-C3-C5-N6 31°; C7-C8-C9-O10 -2°; C8-C9-N11-C12 -178°; C9-N11-C12-N13 -12°; hydrogen bond N11-H···O20 2.12 Å", "energy_above_the_lowest_kj_per_mol": 7.9}
{"conformer": "3", "shape": "C1-C2-C3-C4 177°; C2-C3-C5-N6 164°; C7-C8-C9-O10 1°; C8-C9-N11-C12 179°; C9-N11-C12-N13 0°; hydrogen bond N11-H···O20 2.08 Å", "energy_above_the_lowest_kj_per_mol": 8.5}
{"conformer": "4", "shape": "C1-C2-C3-C4 -36°; C2-C3-C5-N6 -179°; C7-C8-C9-O10 5°; C8-C9-N11-C12 180°; C9-N11-C12-N13 130°", "energy_above_the_lowest_kj_per_mol": 13.0}
{"conformer": "5", "shape": "C1-C2-C3-C4 37°; C2-C3-C5-N6 -178°; C7-C8-C9-O10 0°; C8-C9-N11-C12 -180°; C9-N11-C12-N13 0°", "energy_above_the_lowest_kj_per_mol": 13.9}

### C=CC(=C)c1snnc1C(=O)OC

{"conformer": "1", "shape": "C1-C2-C3-C4 -174°; C2-C3-C5-S6 -107°; N8-C9-C10-O11 -171°; C9-C10-O12-C13 -179°", "energy_above_the_lowest_kj_per_mol": 0.0}
{"conformer": "2", "shape": "C1-C2-C3-C4 174°; C2-C3-C5-S6 117°; N8-C9-C10-O11 -32°; C9-C10-O12-C13 176°", "energy_above_the_lowest_kj_per_mol": 2.6}
{"conformer": "3", "shape": "C1-C2-C3-C4 39°; C2-C3-C5-S6 116°; N8-C9-C10-O11 180°; C9-C10-O12-C13 180°", "energy_above_the_lowest_kj_per_mol": 8.6}
{"conformer": "4", "shape": "C1-C2-C3-C4 31°; C2-C3-C5-S6 -125°; N8-C9-C10-O11 -163°; C9-C10-O12-C13 -179°", "energy_above_the_lowest_kj_per_mol": 11.6}